Isomers, computed (isolated molecules, 298.15 K)

**C6H9Cl (±0.17 kcal/mol)**

isomer         relative enthalpy (kcal/mol)
C/C=C\C=C/CCl  2.9
C/C=C/C=C\CCl  1.5
C/C=C\C=C\CCl  1.3
C/C=C/C=C/CCl  0.0

**C14H16FN5O4 (±0.3 kcal/mol)**

isomer                                                relative enthalpy (kcal/mol)
C=C(F)c1cnc(C[C@@H](C)OC(N)=O)c([C@H](O)Cc2nnno2)c1   2.4
C=C(F)c1cnc(C[C@@H](C)OC(N)=O)c([C@@H](O)Cc2nnno2)c1  0.0

**C6H9NO (±0.18 kcal/mol)**

isomer                 relative enthalpy (kcal/mol)
CO[C@@H]1C[C@H]1CC#N   0.1
CO[C@@H]1C[C@@H]1CC#N  0.0

**C7H10O3S (±0.2 kcal/mol)**

isomer                         relative enthalpy (kcal/mol)
CC#CCC(=O)[C@@H](O)[S@@](C)=O  0.1
CC#CCC(=O)[C@@H](O)[S@](C)=O   0.0

**C9H15BO2 (±0.5 kcal/mol)**

isomer                          relative enthalpy (kcal/mol)
OB(O)[C@@H]1C[C@H]1/C=C/C1CCC1  4.7
C=CC(C=C)C[C@@H](C=C)B(O)O      0.0

**C7H11NO (±0.19 kcal/mol)**

isomer                           relative enthalpy (kcal/mol)
NC(=O)[C@@H]1CC[C@H]2C[C@H]21    0.5
NC(=O)[C@@H]1CC[C@@H]2C[C@@H]21  0.0

**C11H12O2 (±0.6 kcal/mol)**

isomer                            relative enthalpy (kcal/mol)
CC(=O)/C=C/[C@@H]1C[C@H]1c1ccco1  45.4
COc1ccc([C@@H]2CCC2=O)cc1         29.4
C=Cc1cccc(C(=O)COC)c1             29.0
COc1ccccc1/C=C/C(C)=O             20.3
O=C(O)Cc1cccc(C2CC2)c1            5.5
C=CCc1cccc(CC(=O)O)c1             0.0

**C12H13F3N2 (±0.3 kcal/mol)**

isomer                            relative enthalpy (kcal/mol)
CN(C)/N=C\C=C/c1ccc(C(F)(F)F)cc1  6.7
CN(C)/N=C\C=C\c1ccc(C(F)(F)F)cc1  4.6
CN(C)/N=C/C=C\c1ccc(C(F)(F)F)cc1  2.4
CN(C)/N=C/C=C/c1ccc(C(F)(F)F)cc1  0.0